Relaxed molecules, calculated positions (Å). Atoms in no particular order

23
C9H11NO2
H -1.463 -1.205 -1.896
C -1.505 -0.266 0.055
C 0.823 -0.814 -0.274
H 0.235 0.308 2.188
H 2.384 2.791 -1.092
H -0.578 -2.147 0.568
H -1.727 0.533 -1.981
H -2.480 -0.692 0.279
H 2.700 1.083 -0.469
O 0.780 1.893 -0.027
C -1.190 -0.249 -1.448
C 1.988 1.827 -0.803
C -0.358 -1.077 0.654
H 0.900 -1.313 2.389
C 0.330 -0.064 -1.510
H 0.214 2.062 -2.060
C 0.717 1.390 -1.371
H -1.479 0.750 0.452
H 0.788 -0.472 -2.410
C -1.084 -1.086 3.011
N -1.971 -1.354 3.702
O 1.962 -1.144 -0.054
C 0.010 -0.756 2.099

Bonds of each atom but hydrogen, with their lengths:
C2: H8 1.087, C11 1.536, C13 1.527, H18 1.091
C3: C13 1.525, C15 1.527, O22 1.206
O10: C12 1.437, C17 1.436
C11: H1 1.090, C2 1.536, H7 1.088, C15 1.532
C12: H5 1.081, H9 1.083, O10 1.437, C17 1.459
C13: C2 1.527, C3 1.525, H6 1.096, C23 1.525
C15: C3 1.527, C11 1.532, C17 1.511, H19 1.089
C17: O10 1.436, C12 1.459, C15 1.511, H16 1.086
C20: N21 1.156, C23 1.462
N21: C20 1.156
O22: C3 1.206
C23: H4 1.091, C13 1.525, H14 1.089, C20 1.462

Double bond: C3=O22
Triple bond: C20#N21

SMILES: N#CC[C@H]1CC[C@@H]([C@@H]2CO2)C1=O

Atoms in the order of the SMILES: N21, C20, C23, C13, C2, C11, C15, C17, C12, O10, C3, O22


13
C4H5NO3
C -1.328 -0.684 -0.484
N -1.455 -1.605 0.630
H 0.495 0.702 1.303
O 1.577 2.125 -1.238
H 1.411 -0.476 0.446
H 2.611 1.723 0.433
O -0.613 -1.583 1.520
H -0.372 0.816 -1.496
C 0.823 0.433 0.296
H -2.134 -0.801 -1.187
C 1.742 1.514 -0.212
O -2.421 -2.356 0.600
C -0.336 0.193 -0.611

Bonds of each atom but hydrogen, with their lengths:
C1: N2 1.451, H10 1.076, C13 1.330
N2: C1 1.451, O7 1.225, O12 1.224
O4: C11 1.205
O7: N2 1.225
C9: H3 1.093, H5 1.093, C11 1.507, C13 1.491
C11: O4 1.205, H6 1.102, C9 1.507
O12: N2 1.224
C13: C1 1.330, H8 1.083, C9 1.491

Double bonds: C1=C13, N2=O7, O4=C11

SMILES: O=CC/C=C\[N+](=O)[O-]

Atoms in the order of the SMILES: O4, C11, C9, C13, C1, N2, O7, O12